**Computed reaction enthalpies from bond strengths (isolated molecules, 298.15 K, bond dissociation enthalpies in kcal/mol, ±0.5 kcal/mol)**

CC(=O)CC(C)(O)C#N + hydrogen bromide (Br) → CC(=O)CBr + CC(O)C#N: ΔH 13.1 kcal/mol
  broken: C-C in CC(=O)CC(C)(O)C#N 73.6, Br-H in hydrogen bromide (Br) 87.2
  formed: C-Br in CC(=O)CBr 62.5, C-H in CC(O)C#N 85.2

C=CC1CCCC(C)C1 + hydrogen peroxide (OO) → vinyl alcohol (C=CO) + CC1CCCC(O)C1: ΔH -55.7 kcal/mol
  broken: C-C in C=CC1CCCC(C)C1 99.8, O-O in hydrogen peroxide (OO) 50.1
  formed: C-O in vinyl alcohol (C=CO) 109.7, C-O in CC1CCCC(O)C1 95.9

O=C(O)c1ccnnn1 + hydrogen ([H][H]) → formic acid (O=CO) + c1cnnnc1: ΔH -2.0 kcal/mol
  broken: C-C in O=C(O)c1ccnnn1 99.6, H-H in hydrogen ([H][H]) 104.1
  formed: C-H in formic acid (O=CO) 98.4, C-H in c1cnnnc1 107.3

COCN1CCN=N1 + hydrogen peroxide (OO) → OCN1CCN=N1 + methyl hydroperoxide (COO): ΔH -3.6 kcal/mol
  broken: C-O in COCN1CCN=N1 82.3, O-O in hydrogen peroxide (OO) 50.1
  formed: C-O in OCN1CCN=N1 91.9, O-O in methyl hydroperoxide (COO) 44.1